Bond dissociation enthalpies (calculated, gas phase, 298.15 K, from a machine-learned potential, ±0.02 eV):

**CC(C)(C)CC=CBr**

bond: radicals formed | bond dissociation enthalpy (eV)
C-C: C[C](C)C + [CH2]C=CBr | 3.113
C-Br: [CH]=CCC(C)(C)C + [Br] | 3.532
C-H: CC(C)(C)[CH]C=CBr + [H] | 3.717
C-C: [CH3] + C[C](C)CC=CBr | 3.802
C-C: [CH2]C(C)(C)C + [CH]=CBr | 4.398
C-H: [CH2]C(C)(C)CC=CBr + [H] | 4.448
C-H: CC(C)(C)C[C]=CBr + [H] | 4.566
C-H: CC(C)(C)CC=[C]Br + [H] | 4.710

**CC(C)(C)CC=CC=O**

C-C: C[C](C)C + [CH2]C=CC=O | 3.049
C-H: CC(C)(C)[CH]C=CC=O + [H] | 3.718
C-C: [CH3] + C[C](C)CC=CC=O | 3.793
C-H: CC(C)(C)CC=C[C]=O + [H] | 3.914
C-C: [CH]=CCC(C)(C)C + [CH]=O | 4.266
C-H: [CH2]C(C)(C)CC=CC=O + [H] | 4.455
C-C: [CH2]C(C)(C)C + [CH]=CC=O | 4.489
C-H: CC(C)(C)C[C]=CC=O + [H] | 4.683
C-H: CC(C)(C)CC=[C]C=O + [H] | 4.772

**CC(C)(C)CC=CCO**

C-C: C[C](C)C + [CH2]C=CCO | 3.137
C-O: [CH2]C=CCC(C)(C)C + [OH] | 3.434
C-H: CC(C)(C)CC=C[CH]O + [H] | 3.506
C-C: [CH3] + C[C](C)CC=CCO | 3.795
C-H: CC(C)(C)[CH]C=CCO + [H] | 3.828
C-C: [CH]=CCC(C)(C)C + [CH2]O | 4.247
C-C: [CH2]C(C)(C)C + [CH]=CCO | 4.410
C-H: [CH2]C(C)(C)CC=CCO + [H] | 4.428
O-H: CC(C)(C)CC=CC[O] + [H] | 4.577
C-H: CC(C)(C)C[C]=CCO + [H] | 4.667
C-H: CC(C)(C)CC=[C]CO + [H] | 4.762